Reaction enthalpies from bond strengths (computed, isolated molecules, 298.15 K, bond dissociation enthalpies in kJ/mol, from a machine-learned potential, ±2 kJ/mol)

COCCOC=CCO + [H][H] (hydrogen) -> OC=CCO + CCOC
Broken: O-C in COCCOC=CCO 269.9, H-H in [H][H] (hydrogen) 435.4
Formed: O-H in OC=CCO 360.7, C-H in CCOC 428.9
ΔH = 705.3 - 789.6 = -84.3 kJ/mol